# Bonds broken and formed, computed (isolated molecules, 298.15 K, bond dissociation enthalpies in kcal/mol, ±0.5 kcal/mol)

O=[N+]([O-])C1CCCC(F)C1 + water (O) → O=[N+]([O-])C1CC(F)CCC1O + hydrogen ([H][H]): ΔH 17.3 kcal/mol
  broken: C-H in O=[N+]([O-])C1CCCC(F)C1 100.8, O-H in water (O) 118.6
  formed: C-O in O=[N+]([O-])C1CC(F)CCC1O 98.0, H-H in hydrogen ([H][H]) 104.1